**Computed bonds broken and formed (gas phase, 298.15 K, bond dissociation enthalpies in kcal/mol, ±0.5 kcal/mol)**

C#CC1CCC(F)CC1 + methane, C -> C#CC1CCC(C)CC1 + hydrogen fluoride, F; broken C-F in C#CC1CCC(F)CC1 115.7, C-H in methane, C 104.7; formed C-C in C#CC1CCC(C)CC1 89.5, F-H in hydrogen fluoride, F 136.3; ΔH 220.4 - 225.8 = -5.4 kcal/mol

C=CC1CCC(O)CC1 + hydrogen peroxide, OO -> C=CC1CCC(O)C(O)C1 + water, O; broken C-H in C=CC1CCC(O)CC1 100.1, O-O in hydrogen peroxide, OO 50.1; formed C-O in C=CC1CCC(O)C(O)C1 98.3, H-O in water, O 118.6; ΔH 150.2 - 216.9 = -66.7 kcal/mol